**Bond dissociation enthalpies (computed, isolated molecules, 298.15 K, some bonds left out, ±0.5 kcal/mol)**

**CCOc1cccnn1**

bond: radicals formed; bond dissociation enthalpy (kcal/mol)
C-C: methyl radical, [CH3] + [CH2]Oc1cccnn1; 90.2
C-O: ethyl radical, [CH2]C + [O]c1cccnn1; 79.0
C-O: CC[O] + [c]1cccnn1; 105.5
C-H: [CH2]COc1cccnn1 + hydrogen atom, [H]; 103.0
C-H: C[CH]Oc1cccnn1 + hydrogen atom, [H]; 97.7
C-H: CCOc1[c]ccnn1 + hydrogen atom, [H]; 112.7
C-H: CCOc1c[c]cnn1 + hydrogen atom, [H]; 111.6
C-H: CCOc1cc[c]nn1 + hydrogen atom, [H]; 109.4

**CCc1cc(Br)[nH]n1**

C-C: methyl radical, [CH3] + [CH2]c1cc(Br)[nH]n1; 79.9
C-C: ethyl radical, [CH2]C + Brc1c[c]n[nH]1; 108.4
C-Br: CCc1c[c][nH]n1 + bromine atom, [Br]; 85.8
C-H: [CH2]Cc1cc(Br)[nH]n1 + hydrogen atom, [H]; 101.6
C-H: C[CH]c1cc(Br)[nH]n1 + hydrogen atom, [H]; 89.1
C-H: CCc1[c]c(Br)[nH]n1 + hydrogen atom, [H]; 121.2
N-H: CCC1=N[N]C(Br)=C1 + hydrogen atom, [H]; 101.9

**FC(F)(F)c1ccc(C=CBr)cc1**

C-F: fluorine atom, [F] + F[C](F)c1ccc(C=CBr)cc1; 117.2
C-C: F[C](F)F + BrC=Cc1cc[c]cc1; 110.6
C-C: FC(F)(F)c1cc[c]cc1 + [CH]=CBr; 115.1
C-Br: [CH]=Cc1ccc(C(F)(F)F)cc1 + bromine atom, [Br]; 79.5
C-H: FC(F)(F)c1[c]cc(C=CBr)cc1 + hydrogen atom, [H]; 114.2
C-H: FC(F)(F)c1c[c]c(C=CBr)cc1 + hydrogen atom, [H]; 113.7
C-H: FC(F)(F)c1ccc([C]=CBr)cc1 + hydrogen atom, [H]; 102.1
C-H: FC(F)(F)c1ccc(C=[C]Br)cc1 + hydrogen atom, [H]; 108.1

**CC(=O)C=C(O)CCl**

C-C: methyl radical, [CH3] + O=[C]C=C(O)CCl; 89.7
C-C: acetyl radical, C[C]=O + [CH]=C(O)CCl; 109.1
C-O: CC(=O)C=[C]CCl + hydroxyl radical, [OH]; 118.6
C-Cl: [CH2]C(O)=CC(C)=O + chlorine atom, [Cl]; 70.7
C-H: [CH2]C(=O)C=C(O)CCl + hydrogen atom, [H]; 96.0
C-H: CC(=O)[C]=C(O)CCl + hydrogen atom, [H]; 116.9
O-H: CC(=O)C=C([O])CCl + hydrogen atom, [H]; 96.1
C-H: CC(=O)C=C(O)[CH]Cl + hydrogen atom, [H]; 87.2

**NCc1ccc(CCl)cc1**

C-N: amino radical, [NH2] + [CH2]c1ccc(CCl)cc1; 72.9
C-C: [CH2]N + ClCc1cc[c]cc1; 95.6
C-C: NCc1cc[c]cc1 + [CH2]Cl; 101.1
C-Cl: [CH2]c1ccc(CN)cc1 + chlorine atom, [Cl]; 71.6
N-H: [NH]Cc1ccc(CCl)cc1 + hydrogen atom, [H]; 100.1
C-H: N[CH]c1ccc(CCl)cc1 + hydrogen atom, [H]; 79.6
C-H: NCc1[c]cc(CCl)cc1 + hydrogen atom, [H]; 112.7
C-H: NCc1c[c]c(CCl)cc1 + hydrogen atom, [H]; 112.8
C-H: NCc1ccc([CH]Cl)cc1 + hydrogen atom, [H]; 86.2

**CC(=O)CN1C=CCC1**

C-C: methyl radical, [CH3] + O=[C]CN1C=CCC1; 83.4
C-C: acetyl radical, C[C]=O + [CH2]N1C=CCC1; 73.3
C-N: [CH2]C(C)=O + C1=C[N]CC1; 58.9
C-H: [CH2]C(=O)CN1C=CCC1 + hydrogen atom, [H]; 95.5
C-H: CC(=O)[CH]N1C=CCC1 + hydrogen atom, [H]; 81.1
C-H: CC(=O)CN1[C]=CCC1 + hydrogen atom, [H]; 114.7
C-H: CC(=O)CN1C=[C]CC1 + hydrogen atom, [H]; 117.1
C-H: CC(=O)CN1C=C[CH]C1 + hydrogen atom, [H]; 81.6
C-H: CC(=O)CN1[CH]CC=C1 + hydrogen atom, [H]; 89.3

**COC(=O)C1COC(=O)C1**

C-O: methyl radical, [CH3] + [O]C(=O)C1COC(=O)C1; 89.5
C-O: methoxy radical, C[O] + O=[C]C1COC(=O)C1; 101.8
C-C: CO[C]=O + O=C1C[CH]CO1; 90.8
C-H: [CH2]OC(=O)C1COC(=O)C1 + hydrogen atom, [H]; 99.9
C-H: COC(=O)[C]1COC(=O)C1 + hydrogen atom, [H]; 91.4
C-H: COC(=O)C1[CH]OC(=O)C1 + hydrogen atom, [H]; 97.0
C-H: COC(=O)C1[CH]C(=O)OC1 + hydrogen atom, [H]; 96.3

**CC(CS)CC1CC1**

C-C: methyl radical, [CH3] + SC[CH]CC1CC1; 87.5
C-C: C[CH]CC1CC1 + [CH2]S; 82.5
C-S: [CH2]C(C)CC1CC1 + sulfanyl radical, [SH]; 75.6
C-C: C[CH]CS + [CH2]C1CC1; 84.3
C-C: [CH2]C(C)CS + [CH]1CC1; 98.9
C-H: [CH2]C(CS)CC1CC1 + hydrogen atom, [H]; 101.5
C-H: C[C](CS)CC1CC1 + hydrogen atom, [H]; 95.1
C-H: CC([CH]S)CC1CC1 + hydrogen atom, [H]; 94.3
S-H: CC(C[S])CC1CC1 + hydrogen atom, [H]; 86.5
C-H: CC([CH]C1CC1)CS + hydrogen atom, [H]; 97.3
C-H: CC(CS)C[C]1CC1 + hydrogen atom, [H]; 106.0
C-H: CC(CS)CC1[CH]C1 + hydrogen atom, [H]; 108.6